Calculated bond dissociation enthalpy by substituent (isolated molecules, 298.15 K, machine-learned potential, ±0.02 eV)

| substituent | molecule | product | bond dissociation enthalpy (eV) |
| --- | --- | --- | --- |
| ethyl | CCc1cccc(OC)c1 | CCc1cc[c]c(OC)c1 + [H] | 4.892 |
| phenyl | COc1cccc(-c2ccccc2)c1 | COc1[c]ccc(-c2ccccc2)c1 + [H] | 4.897 |
| mercapto | COc1cccc(S)c1 | COc1[c]ccc(S)c1 + [H] | 4.914 |
| bromo | COc1cccc(Br)c1 | COc1[c]ccc(Br)c1 + [H] | 4.917 |
| carbamoyl | COc1cccc(C(N)=O)c1 | COc1[c]ccc(C(N)=O)c1 + [H] | 4.922 |